**Bond dissociation enthalpy by substituent, computed (gas phase, 298.15 K, ±2 kJ/mol)**

substituent      molecule                         product                                 bond dissociation enthalpy (kJ/mol)
hydroxy          CC(=O)Nc1cc(O)[nH]n1             CC(=O)NC1=N[N]C(O)=C1 + [H]             373.8
mercapto         CC(=O)Nc1cc(S)[nH]n1             CC(=O)NC1=N[N]C(S)=C1 + [H]             387.0
acetoxy          CC(=O)Nc1cc(OC(C)=O)[nH]n1       CC(=O)NC1=N[N]C(OC(C)=O)=C1 + [H]       397.0
tert-butyl       CC(=O)Nc1cc(C(C)(C)C)[nH]n1      CC(=O)NC1=N[N]C(C(C)(C)C)=C1 + [H]      400.1
isopropyl        CC(=O)Nc1cc(C(C)C)[nH]n1         CC(=O)NC1=N[N]C(C(C)C)=C1 + [H]         403.0
ethynyl          C#Cc1cc(NC(C)=O)n[nH]1           C#CC1=CC(NC(C)=O)=N[N]1 + [H]           404.9
hydroxymethyl    CC(=O)Nc1cc(CO)[nH]n1            CC(=O)NC1=N[N]C(CO)=C1 + [H]            408.5
aminomethyl      CC(=O)Nc1cc(CN)[nH]n1            CC(=O)NC1=N[N]C(CN)=C1 + [H]            408.6
trifluoromethyl  CC(=O)Nc1cc(C(F)(F)F)[nH]n1      CC(=O)NC1=N[N]C(C(F)(F)F)=C1 + [H]      410.6
methylsulfonyl   CC(=O)Nc1cc(S(C)(=O)=O)[nH]n1    CC(=O)NC1=N[N]C(S(C)(=O)=O)=C1 + [H]    416.9
formyl           CC(=O)Nc1cc(C=O)[nH]n1           CC(=O)NC1=N[N]C(C=O)=C1 + [H]           419.4
nitro            CC(=O)Nc1cc([N+](=O)[O-])[nH]n1  CC(=O)NC1=N[N]C([N+](=O)[O-])=C1 + [H]  419.6

substituent      molecule                        product                                bond dissociation enthalpy (kJ/mol)
amino            CC(C)(C)c1cc(N)n[nH]1           CC(C)(C)C1=CC(N)=N[N]1 + [H]           380.1
hydroxy          CC(C)(C)c1cc(O)n[nH]1           CC(C)(C)C1=CC(O)=N[N]1 + [H]           401.4
mercapto         CC(C)(C)c1cc(S)n[nH]1           CC(C)(C)C1=CC(S)=N[N]1 + [H]           401.8
phenyl           CC(C)(C)c1cc(-c2ccccc2)n[nH]1   CC(C)(C)C1=CC(c2ccccc2)=N[N]1 + [H]    410.6
acetoxy          CC(=O)Oc1cc(C(C)(C)C)[nH]n1     CC(=O)OC1=N[N]C(C(C)(C)C)=C1 + [H]     417.1
4-pyridyl        CC(C)(C)c1cc(-c2ccncc2)n[nH]1   CC(C)(C)C1=CC(c2ccncc2)=N[N]1 + [H]    420.8
bromo            CC(C)(C)c1cc(Br)n[nH]1          CC(C)(C)C1=CC(Br)=N[N]1 + [H]          426.7
H                CC(C)(C)c1ccn[nH]1              CC(C)(C)C1=CC=N[N]1 + [H]              437.9
cyano            CC(C)(C)c1cc(C#N)n[nH]1         CC(C)(C)C1=CC(C#N)=N[N]1 + [H]         441.4
methoxycarbonyl  COC(=O)c1cc(C(C)(C)C)[nH]n1     COC(=O)C1=N[N]C(C(C)(C)C)=C1 + [H]     444.1
methylsulfonyl   CC(C)(C)c1cc(S(C)(=O)=O)n[nH]1  CC(C)(C)C1=CC(S(C)(=O)=O)=N[N]1 + [H]  445.6
carboxy          CC(C)(C)c1cc(C(=O)O)n[nH]1      CC(C)(C)C1=CC(C(=O)O)=N[N]1 + [H]      446.1

substituent     molecule                     product                               bond dissociation enthalpy (kJ/mol)
amino           NCOC(=O)NCc1ccccc1           NCOC(=O)N[CH]c1ccccc1 + [H]           336.9
methylthio      CSCOC(=O)NCc1ccccc1          CSCOC(=O)N[CH]c1ccccc1 + [H]          345.9
hydroxy         O=C(NCc1ccccc1)OCO           O=C(N[CH]c1ccccc1)OCO + [H]           346.5
dimethylamino   CN(C)COC(=O)NCc1ccccc1       CN(C)COC(=O)N[CH]c1ccccc1 + [H]       347.8
carbamoyl       NC(=O)COC(=O)NCc1ccccc1      NC(=O)COC(=O)N[CH]c1ccccc1 + [H]      348.4
phenyl          O=C(NCc1ccccc1)OCc1ccccc1    O=C(N[CH]c1ccccc1)OCc1ccccc1 + [H]    349.4
cyano           N#CCOC(=O)NCc1ccccc1         N#CCOC(=O)N[CH]c1ccccc1 + [H]         349.6
carboxy         O=C(O)COC(=O)NCc1ccccc1      O=C(O)COC(=O)N[CH]c1ccccc1 + [H]      350.3
formyl          O=CCOC(=O)NCc1ccccc1         O=CCOC(=O)N[CH]c1ccccc1 + [H]         350.4
hydroxymethyl   O=C(NCc1ccccc1)OCCO          O=C(N[CH]c1ccccc1)OCCO + [H]          350.7
methylsulfonyl  CS(=O)(=O)COC(=O)NCc1ccccc1  CS(=O)(=O)COC(=O)N[CH]c1ccccc1 + [H]  351.9
bromo           O=C(NCc1ccccc1)OCBr          O=C(N[CH]c1ccccc1)OCBr + [H]          353.7